Relaxed molecules, computed positions (Å). Atoms in the order of the SMILES, hydrogens last

# O=C(CO)SCB(O)O

Bonds of each atom but hydrogen, with their lengths:
O1: C2 1.205
C2: O1 1.205, C3 1.527, S5 1.781
C3: C2 1.527, O4 1.406, H10 1.094, H11 1.088
O4: C3 1.406, H12 0.961
S5: C2 1.781, C6 1.816
C6: S5 1.816, B7 1.574, H13 1.085, H14 1.094
B7: C6 1.574, O8 1.367, O9 1.359
O8: B7 1.367, H15 0.961
O9: B7 1.359, H16 0.960

Angles: O1–C2–C3 121°, O1–C2–S5 117°, C3–C2–S5 122°, C2–C3–O4 114°, C2–S5–C6 108°, S5–C6–B7 113°, C6–B7–O8 118°, C6–B7–O9 124°, O8–B7–O9 118°

Positions:
O1 -0.350 -3.087 -0.116
C2 0.005 -1.936 -0.146
C3 0.508 -1.240 1.117
O4 1.665 -0.463 0.929
S5 -0.119 -1.096 -1.712
C6 0.290 0.651 -1.431
B7 -0.571 1.311 -0.290
O8 0.084 2.022 0.677
O9 -1.921 1.189 -0.198
H10 -0.322 -0.654 1.522
H11 0.719 -2.047 1.816
H12 1.437 0.463 1.048
H13 1.359 0.770 -1.292
H14 0.022 1.114 -2.385
H15 -0.521 2.406 1.318
H16 -2.286 0.596 -0.859

# COC[C@H](F)Cc1ccc(N)cc1

Bonds of each atom but hydrogen, with their lengths:
C1: O2 1.409, H14 1.094, H15 1.087, H16 1.094
O2: C1 1.409, C3 1.409
C3: O2 1.409, C4 1.512, H17 1.096, H18 1.095
C4: C3 1.512, F5 1.396, C6 1.520, H19 1.091
F5: C4 1.396
C6: C4 1.520, C7 1.502, H20 1.092, H21 1.090
C7: C6 1.502, C8 1.395, C13 1.395
C8: C7 1.395, C9 1.388, H22 1.082
C9: C8 1.388, C10 1.396, H23 1.083
C10: C9 1.396, N11 1.399, C12 1.395
N11: C10 1.399, H24 1.006, H25 1.007
C12: C10 1.395, C13 1.388, H26 1.083
C13: C7 1.395, C12 1.388, H27 1.082

Angles: C1–O2–C3 111°, O2–C3–C4 108°, C3–C4–F5 106°, C3–C4–C6 114°, F5–C4–C6 109°, C4–C6–C7 114°, C6–C7–C8 121°, C6–C7–C13 121°, C8–C7–C13 118°, C7–C8–C9 121°, C8–C9–C10 120°, C9–C10–N11 121°, C9–C10–C12 119°, N11–C10–C12 121°, C10–C12–C13 121°, C7–C13–C12 121°

Positions:
C1 -1.225 2.928 -1.271
O2 -1.528 2.244 -0.077
C3 -0.388 2.118 0.742
C4 -0.774 1.274 1.936
F5 0.364 1.182 2.739
C6 -1.252 -0.123 1.577
C7 -0.321 -0.867 0.663
C8 -0.570 -0.943 -0.707
C9 0.304 -1.595 -1.566
C10 1.464 -2.195 -1.074
N11 2.377 -2.803 -1.942
C12 1.723 -2.121 0.295
C13 0.842 -1.468 1.146
H14 -0.855 3.937 -1.065
H15 -2.142 2.994 -1.850
H16 -0.469 2.387 -1.847
H17 0.429 1.627 0.201
H18 -0.040 3.099 1.083
H19 -1.537 1.785 2.525
H20 -1.393 -0.669 2.512
H21 -2.230 -0.018 1.107
H22 -1.462 -0.478 -1.106
H23 0.089 -1.639 -2.627
H24 1.963 -3.152 -2.790
H25 2.946 -3.509 -1.504
H26 2.621 -2.576 0.693
H27 1.064 -1.419 2.204

# C#CCC/C(=N\C)C(C)=O

Bonds of each atom but hydrogen, with their lengths:
C1: C2 1.205, H11 1.061
C2: C1 1.205, C3 1.462
C3: C2 1.462, C4 1.537, H12 1.089, H13 1.089
C4: C3 1.537, C5 1.505, H14 1.088, H15 1.090
C5: C4 1.505, N6 1.275, C8 1.510
N6: C5 1.275, C7 1.456
C7: N6 1.456, H16 1.091, H17 1.087, H18 1.090
C8: C5 1.510, C9 1.500, O10 1.216
C9: C8 1.500, H19 1.084, H20 1.088, H21 1.089
O10: C8 1.216

Angles: C1–C2–C3 179°, C2–C3–C4 113°, C3–C4–C5 112°, C4–C5–N6 128°, C4–C5–C8 116°, N6–C5–C8 116°, C5–N6–C7 119°, C5–C8–C9 118°, C5–C8–O10 119°, C9–C8–O10 123°

Positions:
C1 -1.899 0.226 2.425
C2 -1.877 0.583 1.274
C3 -1.817 1.011 -0.123
C4 -0.378 1.251 -0.608
C5 0.465 0.008 -0.517
N6 1.407 -0.241 0.306
C7 1.760 0.756 1.306
C8 0.161 -1.073 -1.526
C9 0.915 -2.366 -1.428
O10 -0.680 -0.868 -2.380
H11 -1.934 -0.091 3.437
H12 -2.390 1.930 -0.241
H13 -2.285 0.257 -0.754
H14 0.075 2.056 -0.034
H15 -0.427 1.555 -1.654
H16 2.200 1.635 0.832
H17 2.497 0.326 1.979
H18 0.892 1.071 1.885
H19 0.569 -3.033 -2.210
H20 1.983 -2.182 -1.522
H21 0.762 -2.810 -0.446

# CC(=O)N[C@H](Br)CC#N

Bonds of each atom but hydrogen, with their lengths:
C1: C2 1.504, H10 1.089, H11 1.084, H12 1.089
C2: C1 1.504, O3 1.212, N4 1.384
O3: C2 1.212
N4: C2 1.384, C5 1.411, H13 1.009
C5: N4 1.411, Br6 1.982, C7 1.522, H14 1.083
Br6: C5 1.982
C7: C5 1.522, C8 1.462, H15 1.088, H16 1.090
C8: C7 1.462, N9 1.155
N9: C8 1.155

Angles: C1–C2–O3 124°, C1–C2–N4 114°, O3–C2–N4 121°, C2–N4–C5 120°, N4–C5–Br6 112°, N4–C5–C7 112°, Br6–C5–C7 109°, C5–C7–C8 111°, C7–C8–N9 176°

Positions:
C1 1.191 1.188 2.063
C2 1.277 0.695 0.645
O3 2.266 0.787 -0.049
N4 0.123 0.088 0.181
C5 -0.013 -0.225 -1.188
Br6 -0.699 1.312 -2.235
C7 -0.935 -1.415 -1.414
C8 -2.213 -1.237 -0.726
N9 -3.184 -1.069 -0.123
H10 0.900 0.380 2.733
H11 2.158 1.580 2.356
H12 0.441 1.974 2.137
H13 -0.724 0.208 0.716
H14 0.972 -0.401 -1.602
H15 -1.109 -1.559 -2.478
H16 -0.452 -2.307 -1.014